Geometry, calculated (isolated molecules, Å, at the energy minimum)

28
C12H14OS
C -2.199 -0.146 0.551
H -3.370 -1.308 -0.828
C 3.371 -0.840 -1.220
C 1.455 -0.941 1.068
C -4.156 1.236 1.182
H 2.221 -0.819 1.831
H 1.508 1.138 0.581
C -4.468 0.282 0.259
O -0.308 0.662 -1.578
H -4.807 1.961 1.639
H -5.459 0.145 -0.143
C -0.829 -0.702 0.372
H 4.144 -0.788 -1.974
H 1.776 1.742 -2.253
H -0.246 -1.781 2.185
C 0.062 0.143 -0.558
C 0.031 -0.892 1.622
S -2.501 1.175 1.616
H 1.617 -1.903 0.579
C 1.478 0.184 0.034
C -3.342 -0.508 -0.104
H 2.954 2.308 -1.077
C 2.572 0.206 -0.998
C 2.714 1.490 -1.759
H -0.925 -1.666 -0.140
H 3.286 -1.764 -0.668
H -0.082 -0.030 2.285
H 3.503 1.418 -2.505
SMILES: C=C(C)[C@@H]1CC[C@@H](c2cccs2)C1=O